Enthalpies of homolysis (computed, gas phase, 298.15 K, ±0.6 kcal/mol)

C=Cc1cccc(S(=O)(=O)NCC#N)c1:

{"bond": "C-C", "radicals_formed": "vinyl radical, [CH]=C + N#CCNS(=O)(=O)c1c[c]ccc1", "enthalpy_of_homolysis_kcal_per_mol": 116.6}
{"bond": "C-S", "radicals_formed": "C=Cc1c[c]ccc1 + N#CCN[S](=O)=O", "enthalpy_of_homolysis_kcal_per_mol": 86.8}
{"bond": "N-S", "radicals_formed": "C=Cc1cccc([S](=O)=O)c1 + N#CC[NH]", "enthalpy_of_homolysis_kcal_per_mol": 73.9}
{"bond": "C-N", "radicals_formed": "C=Cc1cccc(S([NH])(=O)=O)c1 + [CH2]C#N", "enthalpy_of_homolysis_kcal_per_mol": 80.9}
{"bond": "C-C", "radicals_formed": "[CH2]NS(=O)(=O)c1cccc(C=C)c1 + [C]#N", "enthalpy_of_homolysis_kcal_per_mol": 111.8}
{"bond": "C-H", "radicals_formed": "[CH]=Cc1cccc(S(=O)(=O)NCC#N)c1 + hydrogen atom, [H]", "enthalpy_of_homolysis_kcal_per_mol": 111.2}
{"bond": "C-H", "radicals_formed": "C=[C]c1cccc(S(=O)(=O)NCC#N)c1 + hydrogen atom, [H]", "enthalpy_of_homolysis_kcal_per_mol": 103.7}
{"bond": "C-H", "radicals_formed": "C=Cc1[c]ccc(S(=O)(=O)NCC#N)c1 + hydrogen atom, [H]", "enthalpy_of_homolysis_kcal_per_mol": 112.7}
{"bond": "C-H", "radicals_formed": "C=Cc1c[c]cc(S(=O)(=O)NCC#N)c1 + hydrogen atom, [H]", "enthalpy_of_homolysis_kcal_per_mol": 113.4}
{"bond": "C-H", "radicals_formed": "C=Cc1cc[c]c(S(=O)(=O)NCC#N)c1 + hydrogen atom, [H]", "enthalpy_of_homolysis_kcal_per_mol": 114.9}
{"bond": "N-H", "radicals_formed": "C=Cc1cccc(S(=O)(=O)[N]CC#N)c1 + hydrogen atom, [H]", "enthalpy_of_homolysis_kcal_per_mol": 103.0}
{"bond": "C-H", "radicals_formed": "C=Cc1cccc(S(=O)(=O)N[CH]C#N)c1 + hydrogen atom, [H]", "enthalpy_of_homolysis_kcal_per_mol": 86.8}
{"bond": "C-H", "radicals_formed": "C=Cc1[c]c(S(=O)(=O)NCC#N)ccc1 + hydrogen atom, [H]", "enthalpy_of_homolysis_kcal_per_mol": 113.6}

C=Cc1cccc(S(=O)(=O)NCC(=O)O)c1:

{"bond": "C-C", "radicals_formed": "vinyl radical, [CH]=C + O=C(O)CNS(=O)(=O)c1c[c]ccc1", "enthalpy_of_homolysis_kcal_per_mol": 116.5}
{"bond": "C-S", "radicals_formed": "C=Cc1c[c]ccc1 + O=C(O)CN[S](=O)=O", "enthalpy_of_homolysis_kcal_per_mol": 85.9}
{"bond": "N-S", "radicals_formed": "C=Cc1cccc([S](=O)=O)c1 + [NH]CC(=O)O", "enthalpy_of_homolysis_kcal_per_mol": 74.2}
{"bond": "C-N", "radicals_formed": "C=Cc1cccc(S([NH])(=O)=O)c1 + [CH2]C(=O)O", "enthalpy_of_homolysis_kcal_per_mol": 87.6}
{"bond": "C-C", "radicals_formed": "[CH2]NS(=O)(=O)c1cccc(C=C)c1 + O=[C]O", "enthalpy_of_homolysis_kcal_per_mol": 87.7}
{"bond": "C-O", "radicals_formed": "C=Cc1cccc(S(=O)(=O)NC[C]=O)c1 + hydroxyl radical, [OH]", "enthalpy_of_homolysis_kcal_per_mol": 110.1}
{"bond": "C-H", "radicals_formed": "[CH]=Cc1cccc(S(=O)(=O)NCC(=O)O)c1 + hydrogen atom, [H]", "enthalpy_of_homolysis_kcal_per_mol": 111.4}
{"bond": "C-H", "radicals_formed": "C=[C]c1cccc(S(=O)(=O)NCC(=O)O)c1 + hydrogen atom, [H]", "enthalpy_of_homolysis_kcal_per_mol": 103.7}
{"bond": "C-H", "radicals_formed": "C=Cc1[c]ccc(S(=O)(=O)NCC(=O)O)c1 + hydrogen atom, [H]", "enthalpy_of_homolysis_kcal_per_mol": 112.5}
{"bond": "C-H", "radicals_formed": "C=Cc1c[c]cc(S(=O)(=O)NCC(=O)O)c1 + hydrogen atom, [H]", "enthalpy_of_homolysis_kcal_per_mol": 113.2}
{"bond": "C-H", "radicals_formed": "C=Cc1cc[c]c(S(=O)(=O)NCC(=O)O)c1 + hydrogen atom, [H]", "enthalpy_of_homolysis_kcal_per_mol": 114.8}
{"bond": "N-H", "radicals_formed": "C=Cc1cccc(S(=O)(=O)[N]CC(=O)O)c1 + hydrogen atom, [H]", "enthalpy_of_homolysis_kcal_per_mol": 105.0}
{"bond": "C-H", "radicals_formed": "C=Cc1cccc(S(=O)(=O)N[CH]C(=O)O)c1 + hydrogen atom, [H]", "enthalpy_of_homolysis_kcal_per_mol": 85.6}
{"bond": "O-H", "radicals_formed": "C=Cc1cccc(S(=O)(=O)NCC([O])=O)c1 + hydrogen atom, [H]", "enthalpy_of_homolysis_kcal_per_mol": 111.6}
{"bond": "C-H", "radicals_formed": "C=Cc1[c]c(S(=O)(=O)NCC(=O)O)ccc1 + hydrogen atom, [H]", "enthalpy_of_homolysis_kcal_per_mol": 114.1}